Calculated conformers (isolated molecules, atoms numbered as in the SMILES, hydrogens last, from a machine-learned potential, ±0.1 kcal/mol):

**C[S@@](=O)/C=C\C=C\C(C)(C)C**

| conformer | shape | relative energy (kcal/mol) |
| --- | --- | --- |
| 1 | C1-S2-C4-C5 116°; C4-C5-C6-C7 -177°; C6-C7-C8-C9 123° | 0.00 |
| 2 | C1-S2-C4-C5 -122°; C4-C5-C6-C7 179°; C6-C7-C8-C9 -1° | 0.06 |
| 3 | C1-S2-C4-C5 115°; C4-C5-C6-C7 -38°; C6-C7-C8-C9 -121° | 2.97 |

**C=Cc1cccc(/C=C/COC(C)=O)c1**

| conformer | shape | relative energy (kcal/mol) |
| --- | --- | --- |
| 1 | C1-C2-C3-C4 -5°; C6-C7-C8-C9 9°; C8-C9-C10-O11 -113°; C9-C10-O11-C12 -78°; C10-O11-C12-C13 -180° | 0.00 |
| 2 | C1-C2-C3-C4 -176°; C6-C7-C8-C9 167°; C8-C9-C10-O11 115°; C9-C10-O11-C12 79°; C10-O11-C12-C13 -180° | 0.01 |
| 3 | C1-C2-C3-C4 3°; C6-C7-C8-C9 -16°; C8-C9-C10-O11 122°; C9-C10-O11-C12 178°; C10-O11-C12-C13 179° | 0.44 |
| 4 | C1-C2-C3-C4 -6°; C6-C7-C8-C9 10°; C8-C9-C10-O11 123°; C9-C10-O11-C12 178°; C10-O11-C12-C13 -179° | 0.46 |

**C=Cc1cccc(/C=C\COC(C)=O)c1**

| conformer | shape | relative energy (kcal/mol) |
| --- | --- | --- |
| 1 | C1-C2-C3-C4 -174°; C6-C7-C8-C9 134°; C8-C9-C10-O11 139°; C9-C10-O11-C12 -90°; C10-O11-C12-C13 176° | 0.00 |
| 2 | C1-C2-C3-C4 11°; C6-C7-C8-C9 -144°; C8-C9-C10-O11 -94°; C9-C10-O11-C12 -75°; C10-O11-C12-C13 178° | 0.17 |
| 3 | C1-C2-C3-C4 -162°; C6-C7-C8-C9 151°; C8-C9-C10-O11 -150°; C9-C10-O11-C12 -176°; C10-O11-C12-C13 -179° | 0.47 |
| 4 | C1-C2-C3-C4 6°; C6-C7-C8-C9 139°; C8-C9-C10-O11 136°; C9-C10-O11-C12 -92°; C10-O11-C12-C13 175° | 0.83 |
| 5 | C1-C2-C3-C4 -4°; C6-C7-C8-C9 142°; C8-C9-C10-O11 99°; C9-C10-O11-C12 174°; C10-O11-C12-C13 -179° | 0.88 |

**Cc1ccc(C(=O)[C@@H]2[C@H](C=O)CO[C@@H]2Cl)nc1**

| conformer | shape | relative energy (kcal/mol) |
| --- | --- | --- |
| 1 | C4-C5-C6-O7 7°; C5-C6-C8-C9 -179°; C8-C9-C10-O11 137° | 0.00 |
| 2 | C4-C5-C6-O7 15°; C5-C6-C8-C9 171°; C8-C9-C10-O11 -152° | 1.19 |
| 3 | C4-C5-C6-O7 -11°; C5-C6-C8-C9 -48°; C8-C9-C10-O11 -156° | 2.95 |

**Cc1ccc(C(=O)[C@H]2[C@H](C=O)CO[C@@H]2Cl)nc1**

| conformer | shape | relative energy (kcal/mol) |
| --- | --- | --- |
| 1 | C4-C5-C6-O7 -2°; C5-C6-C8-C9 176°; C8-C9-C10-O11 -146° | 0.00 |
| 2 | C4-C5-C6-O7 -4°; C5-C6-C8-C9 177°; C8-C9-C10-O11 -145° | 0.00 |
| 3 | C4-C5-C6-O7 -1°; C5-C6-C8-C9 176°; C8-C9-C10-O11 44° | 0.43 |
| 4 | C4-C5-C6-O7 4°; C5-C6-C8-C9 67°; C8-C9-C10-O11 -143° | 0.51 |
| 5 | C4-C5-C6-O7 -3°; C5-C6-C8-C9 62°; C8-C9-C10-O11 -51° | 1.35 |

**Cc1c(NCCc2cccnn2)ccnc1S(N)(=O)=O**

| conformer | shape | relative energy (kcal/mol) |
| --- | --- | --- |
| 1 | C2-C3-N4-C5 -168°; C3-N4-C5-C6 174°; N4-C5-C6-C7 -65°; C5-C6-C7-C8 -108°; N15-C16-S17-N18 4°; hydrogen bond N4-H···N12 2.08 Å | 0.00 |
| 2 | C2-C3-N4-C5 -157°; C3-N4-C5-C6 63°; N4-C5-C6-C7 52°; C5-C6-C7-C8 -157°; N15-C16-S17-N18 -1° | 0.41 |
| 3 | C2-C3-N4-C5 172°; C3-N4-C5-C6 179°; N4-C5-C6-C7 -180°; C5-C6-C7-C8 103°; N15-C16-S17-N18 4° | 3.21 |
| 4 | C2-C3-N4-C5 171°; C3-N4-C5-C6 -179°; N4-C5-C6-C7 -179°; C5-C6-C7-C8 -177°; N15-C16-S17-N18 0° | 3.28 |
| 5 | C2-C3-N4-C5 -157°; C3-N4-C5-C6 80°; N4-C5-C6-C7 -61°; C5-C6-C7-C8 97°; N15-C16-S17-N18 114° | 5.94 |